## Calculated proton affinities (gas phase, 298.15 K, machine-learned potential, ±2 kJ/mol)

### CSc1cccc(OC(C)=O)c1F

ion formed: atom | proton affinity (kJ/mol)
C[SH+]c1cccc(OC(C)=O)c1F: S | 841
CSc1cccc(OC(C)=[OH+])c1F: O | 832

### Cc1c(N)cccc1-c1ccccc1

Cc1c([NH3+])cccc1-c1ccccc1: N | 896